# Conformers (calculated, gas phase, atoms numbered as in the SMILES, hydrogens last, machine-learned potential, ±0.1 kcal/mol)

## O=C[C@H](/C=C/B(O)O)CCO

| conformer | shape | relative energy (kcal/mol) |
| --- | --- | --- |
| 1 | O1-C2-C3-C4 -146°; C2-C3-C4-C5 -120°; C4-C5-B6-O7 -1°; C5-B6-O7-H16 180°; C5-B6-O8-H17 0°; hydrogen bond O11-H···O1 2.22 Å | 0.00 |
| 2 | O1-C2-C3-C4 -105°; C2-C3-C4-C5 -110°; C4-C5-B6-O7 -179°; C5-B6-O7-H16 180°; C5-B6-O8-H17 -180° | 3.22 |
| 3 | O1-C2-C3-C4 -124°; C2-C3-C4-C5 118°; C4-C5-B6-O7 -179°; C5-B6-O7-H16 180°; C5-B6-O8-H17 180° | 3.29 |
| 4 | O1-C2-C3-C4 -124°; C2-C3-C4-C5 116°; C4-C5-B6-O7 -161°; C5-B6-O7-H16 0°; C5-B6-O8-H17 5° | 4.02 |

## CCN(C(=O)N[C@H]1C[C@@H](F)NCN1)c1cnc(C(=O)O)nn1

| conformer | shape | relative energy (kcal/mol) |
| --- | --- | --- |
| 1 | C1-C2-N3-C4 -79°; C2-N3-C4-O5 174°; N3-C4-N6-C7 174°; C4-N6-C7-C8 176°; C2-N3-C14-C15 159°; N6 on C7 axial; F10 on C9 axial | 0.00 |
| 2 | C1-C2-N3-C4 -88°; C2-N3-C4-O5 1°; N3-C4-N6-C7 179°; C4-N6-C7-C8 171°; C2-N3-C14-C15 -8°; N6 on C7 axial; F10 on C9 axial; hydrogen bond N6-H···N22 1.88 Å | 2.39 |
| 3 | C1-C2-N3-C4 97°; C2-N3-C4-O5 161°; N3-C4-N6-C7 169°; C4-N6-C7-C8 177°; C2-N3-C14-C15 171°; N6 on C7 axial; F10 on C9 axial | 3.44 |
| 4 | C1-C2-N3-C4 98°; C2-N3-C4-O5 163°; N3-C4-N6-C7 -175°; C4-N6-C7-C8 79°; C2-N3-C14-C15 176°; N6 on C7 equatorial; F10 on C9 equatorial | 7.09 |
| 5 | C1-C2-N3-C4 84°; C2-N3-C4-O5 -180°; N3-C4-N6-C7 -173°; C4-N6-C7-C8 77°; C2-N3-C14-C15 -164°; N6 on C7 equatorial; F10 on C9 equatorial | 7.12 |

## CC(C)CCCCCC=O

| conformer | shape | relative energy (kcal/mol) |
| --- | --- | --- |
| 1 | C1-C2-C4-C5 179°; C2-C4-C5-C6 -54°; C4-C5-C6-C7 -59°; C5-C6-C7-C8 -180°; C6-C7-C8-C9 -72° | 0.00 |
| 2 | C1-C2-C4-C5 -58°; C2-C4-C5-C6 -61°; C4-C5-C6-C7 -174°; C5-C6-C7-C8 -180°; C6-C7-C8-C9 -180° | 0.34 |
| 3 | C1-C2-C4-C5 57°; C2-C4-C5-C6 60°; C4-C5-C6-C7 172°; C5-C6-C7-C8 61°; C6-C7-C8-C9 59° | 0.65 |
| 4 | C1-C2-C4-C5 63°; C2-C4-C5-C6 175°; C4-C5-C6-C7 -179°; C5-C6-C7-C8 -179°; C6-C7-C8-C9 178° | 0.69 |
| 5 | C1-C2-C4-C5 180°; C2-C4-C5-C6 -59°; C4-C5-C6-C7 -174°; C5-C6-C7-C8 -180°; C6-C7-C8-C9 66° | 0.82 |

## CCOC(F)(F)[C@H]1CCO[C@H]1C

| conformer | shape | relative energy (kcal/mol) |
| --- | --- | --- |
| 1 | C1-C2-O3-C4 177°; C2-O3-C4-F5 -58°; O3-C4-C7-C8 -174° | 0.00 |
| 2 | C1-C2-O3-C4 177°; C2-O3-C4-F5 57°; O3-C4-C7-C8 -61° | 0.07 |
| 3 | C1-C2-O3-C4 178°; C2-O3-C4-F5 -56°; O3-C4-C7-C8 -49° | 0.34 |
| 4 | C1-C2-O3-C4 179°; C2-O3-C4-F5 -56°; O3-C4-C7-C8 69° | 0.43 |
| 5 | C1-C2-O3-C4 -103°; C2-O3-C4-F5 -61°; O3-C4-C7-C8 -173° | 0.63 |

## N[C@H](CC(F)F)C(=O)O

| conformer | shape | relative energy (kcal/mol) |
| --- | --- | --- |
| 1 | H10-N1-C2-C3 79°; N1-C2-C3-C4 63°; C2-C3-C4-F5 -179°; N1-C2-C7-O8 15°; C2-C7-O9-H16 -178° | 0.00 |
| 2 | H10-N1-C2-C3 -82°; N1-C2-C3-C4 164°; C2-C3-C4-F5 -58°; N1-C2-C7-O8 161°; C2-C7-O9-H16 5°; hydrogen bond O9-H···N1 1.93 Å | 1.00 |
| 3 | H10-N1-C2-C3 -174°; N1-C2-C3-C4 65°; C2-C3-C4-F5 65°; N1-C2-C7-O8 104°; C2-C7-O9-H16 177° | 1.33 |
| 4 | H10-N1-C2-C3 -31°; N1-C2-C3-C4 171°; C2-C3-C4-F5 179°; N1-C2-C7-O8 -167°; C2-C7-O9-H16 -4°; hydrogen bond O9-H···N1 1.91 Å | 1.57 |
| 5 | H10-N1-C2-C3 59°; N1-C2-C3-C4 -75°; C2-C3-C4-F5 -178°; N1-C2-C7-O8 0°; C2-C7-O9-H16 178° | 1.91 |

## N[C@](Br)(Oc1nnsn1)SCCc1ccc2ccccc2c1

| conformer | shape | relative energy (kcal/mol) |
| --- | --- | --- |
| 1 | H23-N1-C2-Br3 -71°; N1-C2-O4-C5 -58°; C2-O4-C5-N6 173°; N1-C2-S10-C11 -172°; C2-S10-C11-C12 -139° | 0.00 |
| 2 | H23-N1-C2-Br3 56°; N1-C2-O4-C5 55°; C2-O4-C5-N6 175°; N1-C2-S10-C11 63°; C2-S10-C11-C12 -179°; hydrogen bond N1-H···N9 2.17 Å | 0.38 |
| 3 | H23-N1-C2-Br3 -65°; N1-C2-O4-C5 66°; C2-O4-C5-N6 -35°; N1-C2-S10-C11 -176°; C2-S10-C11-C12 109°; hydrogen bond N1-H···N6 2.12 Å | 1.24 |
| 4 | H23-N1-C2-Br3 51°; N1-C2-O4-C5 -58°; C2-O4-C5-N6 8°; N1-C2-S10-C11 -174°; C2-S10-C11-C12 -77°; hydrogen bond N1-H···N6 2.19 Å | 1.85 |
| 5 | H23-N1-C2-Br3 58°; N1-C2-O4-C5 61°; C2-O4-C5-N6 -20°; N1-C2-S10-C11 -180°; C2-S10-C11-C12 -79°; hydrogen bond N1-H···N6 2.24 Å | 2.02 |